Computed forces (±0.009 eV/Å), one bond to hydrogen stretched or pressed. Atoms in the order of the SMILES, hydrogens last

molecule	bond	relaxed length (Å)	length (Å)	force on H, away from its neighbour (eV/Å)	energy above the relaxed shape (eV)
C=C[C@@H](N/C=C/CC(C)=O)[S@@](C)=O	C12–H27	1.088	1.306	-4.050	0.543
COC/C=C(/C)S(C)(=O)=O	C6–H19	1.090	1.200	-2.618	0.158
COCC/C(=N\CC#N)OC	C1–H14	1.086	1.411	-4.592	1.009
C=CC[C@@H](C=O)C[S@](C)=O	C7–H18	1.090	1.199	-2.634	0.158
C=CC/C(C)=C\NC(C)=O	C1–H12	1.080	0.951	6.683	0.380
C=CCc1cccc(CCO)c1	C5–H18	1.082	0.951	6.675	0.383
CS(=O)(=O)CC(=O)OC(=O)CBr	C11–H18	1.085	1.302	-4.053	0.537